Bond lengths and angles of CC#C[C@@H]1C(=O)N[C@@H]1Cc1ccccc1 (calculated, gas phase, atoms numbered as in the SMILES, hydrogens last)

| bond | length (Å) |
| --- | --- |
| C1-C2 | 1.459 |
| C2#C3 | 1.206 |
| C3-C4 | 1.448 |
| C4-C5 | 1.555 |
| C5=O6 | 1.199 |
| C5-N7 | 1.365 |
| N7-C8 | 1.463 |
| C8-C9 | 1.518 |
| C9-C10 | 1.504 |
| C10:C11 | 1.396 |
| C11:C12 | 1.390 |
| C12:C13 | 1.391 |
| C13:C14 | 1.390 |
| C14:C15 | 1.392 |
| C8-C4 | 1.564 |
| C15:C10 | 1.395 |

| angle | value (degrees) |
| --- | --- |
| C1-C2-C3 | 179.4 |
| C2-C3-C4 | 179.4 |
| C3-C4-C5 | 117.1 |
| C3-C4-C8 | 118.3 |
| C5-C4-C8 | 85.2 |
| C4-C5-O6 | 135.5 |
| C4-C5-N7 | 91.0 |
| O6-C5-N7 | 133.4 |
| C5-N7-C8 | 96.5 |
| N7-C8-C9 | 114.5 |
| N7-C8-C4 | 87.1 |
| C9-C8-C4 | 117.1 |
| C8-C9-C10 | 110.8 |
| C9-C10-C11 | 120.6 |